## Conformers of COC[P@](C)c1c([C@@H](O)c2nccnc2Br)ccc(Br)c1C(C)C (calculated, isolated molecules, atoms numbered as in the SMILES, hydrogens last, ±0.004 eV)

conformer: shape | relative energy (eV)
1: C1-O2-C3-P4 -75°; O2-C3-P4-C5 -113°; C3-P4-C6-C7 -127°; C6-C7-C8-O9 94°; C7-C8-O9-H34 103°; hydrogen bond O9-H···N11 2.03 Å | 0.000
2: C1-O2-C3-P4 -77°; O2-C3-P4-C5 -103°; C3-P4-C6-C7 -140°; C6-C7-C8-O9 -64°; C7-C8-O9-H34 145°; hydrogen bond O9-H···N11 1.92 Å | 0.040
3: C1-O2-C3-P4 -176°; O2-C3-P4-C5 -171°; C3-P4-C6-C7 -122°; C6-C7-C8-O9 -72°; C7-C8-O9-H34 130°; hydrogen bond O9-H···N11 1.93 Å | 0.054
4: C1-O2-C3-P4 176°; O2-C3-P4-C5 176°; C3-P4-C6-C7 5°; C6-C7-C8-O9 71°; C7-C8-O9-H34 98°; hydrogen bond O9-H···N11 2.04 Å | 0.056
5: C1-O2-C3-P4 -77°; O2-C3-P4-C5 -77°; C3-P4-C6-C7 86°; C6-C7-C8-O9 99°; C7-C8-O9-H34 109°; hydrogen bond O9-H···N11 1.96 Å | 0.063